Effects of one substituent, computed (gas phase, 298.15 K, ±2 kJ/mol):

Bond dissociation enthalpy:

substituent: molecule; product; bond dissociation enthalpy (kJ/mol)
hydroxymethyl: CC(=O)OCC(=O)C(O)CO; CC(=O)O[CH]C(=O)C(O)CO + [H]; 384
methoxycarbonyl: COC(=O)C(O)C(=O)COC(C)=O; COC(=O)C(O)C(=O)[CH]OC(C)=O + [H]; 383
carbamoyl: CC(=O)OCC(=O)C(O)C(N)=O; CC(=O)O[CH]C(=O)C(O)C(N)=O + [H]; 376
H: CC(=O)OCC(=O)CO; CC(=O)O[CH]C(=O)CO + [H]; 377
hydroxy: CC(=O)OCC(=O)C(O)O; CC(=O)O[CH]C(=O)C(O)O + [H]; 376
ethyl: CCC(O)C(=O)COC(C)=O; CCC(O)C(=O)[CH]OC(C)=O + [H]; 378

Deprotonation enthalpy:

substituent: molecule; product; deprotonation enthalpy (kJ/mol)
trifluoromethyl: CC(=O)NC(N)C(=O)OCC(F)(F)F; CC(=O)NC([NH-])C(=O)OCC(F)(F)F; 1542
ethynyl: C#CCOC(=O)C(N)NC(C)=O; C#CCOC(=O)C([NH-])NC(C)=O; 1550
acetamido: CC(=O)NCOC(=O)C(N)NC(C)=O; CC(=O)NCOC(=O)C([NH-])NC(C)=O; 1535
cyano: CC(=O)NC(N)C(=O)OCC#N; CC(=O)NC([NH-])C(=O)OCC#N; 1534
dimethylamino: CC(=O)NC(N)C(=O)OCN(C)C; CC(=O)NC([NH-])C(=O)OCN(C)C; 1551
nitro: CC(=O)NC(N)C(=O)OC[N+](=O)[O-]; CC(=O)NC([NH-])C(=O)OC[N+](=O)[O-]; 1528
chloro: CC(=O)NC(N)C(=O)OCCl; CC(=O)NC([NH-])C(=O)OCCl; 1542
acetyl: CC(=O)COC(=O)C(N)NC(C)=O; CC(=O)COC(=O)C([NH-])NC(C)=O; 1530
methylsulfonyl: CC(=O)NC(N)C(=O)OCS(C)(=O)=O; CC(=O)NC([NH-])C(=O)OCS(C)(=O)=O; 1507
methoxycarbonyl: COC(=O)COC(=O)C(N)NC(C)=O; COC(=O)COC(=O)C([NH-])NC(C)=O; 1554
aminomethyl: CC(=O)NC(N)C(=O)OCCN; CC(=O)NC([NH-])C(=O)OCCN; 1555
carbamoyl: CC(=O)NC(N)C(=O)OCC(N)=O; CC(=O)NC([NH-])C(=O)OCC(N)=O; 1526

Hydrogenation of the C=N bond with [H][H]:

substituent: molecule; product; reaction enthalpy (kJ/mol)
tert-butyl: CC(C)(C)CC(=N)OCCF; CC(C)(C)CC(N)OCCF; -46
nitro: N=C(C[N+](=O)[O-])OCCF; NC(C[N+](=O)[O-])OCCF; -70
trifluoromethyl: N=C(CC(F)(F)F)OCCF; NC(CC(F)(F)F)OCCF; -58
vinyl: C=CCC(=N)OCCF; C=CCC(N)OCCF; -49
phenoxy: N=C(COc1ccccc1)OCCF; NC(COc1ccccc1)OCCF; -52
4-cyanophenyl: N#Cc1ccc(CC(=N)OCCF)cc1; N#Cc1ccc(CC(N)OCCF)cc1; -59
4-nitrophenyl: N=C(Cc1ccc([N+](=O)[O-])cc1)OCCF; NC(Cc1ccc([N+](=O)[O-])cc1)OCCF; -60
H: CC(=N)OCCF; CC(N)OCCF; -54
4-methylphenyl: Cc1ccc(CC(=N)OCCF)cc1; Cc1ccc(CC(N)OCCF)cc1; -53